## C50 fullerenes with a closed shell (from a machine-learned potential, ±0.17 eV), computed

{"cage": "C50 no. 265", "pairs of pentagons that share an edge": "7", "roundness (shortest over longest axis)": "0.89", "energy above the lowest C50 cage with a closed shell (eV)": "1.37"}
{"cage": "C50 no. 246", "pairs of pentagons that share an edge": "7", "roundness (shortest over longest axis)": "0.85", "energy above the lowest C50 cage with a closed shell (eV)": "1.89"}
{"cage": "C50 no. 172", "pairs of pentagons that share an edge": "8", "roundness (shortest over longest axis)": "0.76", "energy above the lowest C50 cage with a closed shell (eV)": "2.86"}
{"cage": "C50 no. 254", "pairs of pentagons that share an edge": "8", "roundness (shortest over longest axis)": "0.76", "energy above the lowest C50 cage with a closed shell (eV)": "3.37"}
{"cage": "C50 no. 110", "pairs of pentagons that share an edge": "9", "roundness (shortest over longest axis)": "0.71", "energy above the lowest C50 cage with a closed shell (eV)": "3.56"}
{"cage": "C50 no. 166", "pairs of pentagons that share an edge": "9", "roundness (shortest over longest axis)": "0.73", "energy above the lowest C50 cage with a closed shell (eV)": "3.78"}
{"cage": "C50 no. 99", "pairs of pentagons that share an edge": "9", "roundness (shortest over longest axis)": "0.70", "energy above the lowest C50 cage with a closed shell (eV)": "3.91"}
{"cage": "C50 no. 40", "pairs of pentagons that share an edge": "9", "roundness (shortest over longest axis)": "0.69", "energy above the lowest C50 cage with a closed shell (eV)": "4.15"}
{"cage": "C50 no. 62", "pairs of pentagons that share an edge": "11", "roundness (shortest over longest axis)": "0.75", "energy above the lowest C50 cage with a closed shell (eV)": "5.40"}
{"cage": "C50 no. 66", "pairs of pentagons that share an edge": "11", "roundness (shortest over longest axis)": "0.67", "energy above the lowest C50 cage with a closed shell (eV)": "5.64"}
{"cage": "C50 no. 125", "pairs of pentagons that share an edge": "13", "roundness (shortest over longest axis)": "0.59", "energy above the lowest C50 cage with a closed shell (eV)": "7.40"}
{"cage": "C50 no. 28", "pairs of pentagons that share an edge": "13", "roundness (shortest over longest axis)": "0.59", "energy above the lowest C50 cage with a closed shell (eV)": "7.63"}

* * *

## C54 fullerenes with a closed shell (machine-learned potential, ±17 kJ/mol)

cage: C54 no. 562, C54 no. 577, C54 no. 566, C54 no. 510, C54 no. 560, C54 no. 494, C54 no. 235, C54 no. 382, C54 no. 244, C54 no. 177, C54 no. 503, C54 no. 279, C54 no. 82, C54 no. 214, C54 no. 239, C54 no. 360, C54 no. 147, C54 no. 37, C54 no. 275, C54 no. 30
pairs of pentagons that share an edge: 6, 7, 7, 7, 7, 8, 8, 8, 8, 8, 9, 9, 9, 9, 9, 9, 10, 11, 10, 13
roundness (shortest over longest axis): 0.81, 0.85, 0.80, 0.72, 0.70, 0.80, 0.71, 0.74, 0.70, 0.71, 0.75, 0.76, 0.66, 0.65, 0.72, 0.71, 0.64, 0.61, 0.62, 0.56
energy above the lowest C54 cage with a closed shell (kJ/mol): 168, 231, 275, 324, 324, 340, 365, 365, 373, 395, 406, 438, 449, 450, 451, 498, 555, 612, 677, 760